Vibrations (calculated, gas phase, harmonic)

**CC(=O)COC(=O)Cc1ccncc1, C10H11NO3**

Vibrational wavenumbers, cm⁻¹: 20, 30, 34, 40, 88, 110, 183, 220, 269, 285, 320, 382, 384, 458, 486, 499, 525, 540, 674, 680, 734, 772, 781, 812, 842, 887, 893, 912, 967, 982, 1006, 1006, 1008, 1070, 1092, 1102, 1107, 1150, 1229, 1243, 1253, 1268, 1289, 1310, 1330, 1371, 1382, 1394, 1446, 1458, 1471, 1483, 1484, 1531, 1613, 1645, 1781, 1799, 3045, 3087, 3092, 3116, 3151, 3156, 3168, 3174, 3175, 3194, 3196
Zero-point energy: 5.374 eV
Entropy at 298.15 K (vibrations below 60 cm^-1 counted as 60): 483.6 J/(mol K)
Rotational constants (GHz): 1.158, 0.455, 0.395

**N[C@@H]1CC[C@H]([SiH3])CC1, C6H15NSi**

Vibrational wavenumbers, cm⁻¹: 87, 130, 170, 216, 218, 258, 296, 382, 386, 416, 484, 598, 639, 652, 784, 788, 803, 880, 897, 906, 941, 948, 963, 965, 993, 1031, 1063, 1069, 1096, 1119, 1125, 1201, 1210, 1257, 1282, 1315, 1318, 1372, 1374, 1385, 1395, 1411, 1422, 1480, 1485, 1489, 1498, 1655, 2236, 2237, 2238, 2968, 2982, 3018, 3023, 3032, 3034, 3060, 3063, 3078, 3081, 3494, 3580
Zero-point energy: 5.516 eV
Entropy at 298.15 K (vibrations below 60 cm^-1 counted as 60): 389.1 J/(mol K)
Rotational constants (GHz): 3.191, 1.029, 0.931

**N[C@@H]1CC[C@@H]([SiH3])CC1, C6H15NSi**

Vibrational wavenumbers, cm⁻¹: 86, 131, 162, 220, 234, 250, 305, 337, 371, 450, 471, 551, 600, 642, 773, 798, 820, 869, 907, 918, 941, 959, 964, 966, 996, 1044, 1060, 1086, 1107, 1127, 1129, 1213, 1218, 1279, 1280, 1300, 1315, 1349, 1349, 1372, 1386, 1415, 1428, 1486, 1490, 1495, 1504, 1654, 2234, 2240, 2241, 2938, 2991, 3008, 3013, 3020, 3023, 3063, 3066, 3070, 3074, 3493, 3580
Zero-point energy: 5.509 eV
Entropy at 298.15 K (vibrations below 60 cm^-1 counted as 60): 390.2 J/(mol K)
Rotational constants (GHz): 4.099, 0.903, 0.783

**C=CO[C@H](/C=C/NC(C)=O)Oc1ccccc1, C13H15NO3**

Vibrational wavenumbers, cm⁻¹: 24, 31, 35, 41, 48, 59, 90, 126, 140, 168, 191, 223, 251, 280, 305, 348, 400, 419, 446, 477, 511, 519, 578, 616, 619, 649, 664, 702, 704, 762, 768, 805, 839, 856, 860, 891, 910, 970, 972, 981, 998, 1003, 1005, 1016, 1036, 1045, 1058, 1066, 1105, 1152, 1170, 1188, 1200, 1216, 1248, 1266, 1300, 1314, 1324, 1339, 1360, 1379, 1405, 1414, 1440, 1477, 1492, 1497, 1532, 1537, 1638, 1651, 1698, 1732, 1777, 3046, 3056, 3132, 3165, 3173, 3174, 3185, 3192, 3204, 3205, 3212, 3227, 3227, 3276, 3645
Zero-point energy: 7.035 eV
Entropy at 298.15 K (vibrations below 60 cm^-1 counted as 60): 563.6 J/(mol K)
Rotational constants (GHz): 1.234, 0.182, 0.168